Interaction energies, computed (gas phase, molecules kept rigid in the shapes that they have in contact, zero with the same shapes far apart, ±0.1 kcal/mol):

C/C=C/P and methanethiol (CS), C···S

distance (Å): energy (kcal/mol)
3.12: -1.6
3.32: -2.8
3.52: -3.0
3.72: -2.9
3.92: -2.6
4.22: -2.0
4.52: -1.5
5.02: -0.9
5.52: -0.5
6.52: -0.2
7.52: -0.1
9.52: 0.0

fluorobenzene (Fc1ccccc1) and hydrogen ([H][H]), C···H

2.63: -0.4
2.83: -0.8
3.03: -0.9
3.23: -0.9
3.43: -0.8
3.73: -0.6
4.03: -0.4
4.53: -0.3
5.03: -0.2
6.03: -0.1
7.03: 0.0
9.03: 0.0

acetaldehyde (CC=O) and toluene (Cc1ccccc1), C···C

2.80: -2.5
3.00: -4.6
3.20: -5.0
3.40: -4.8
3.60: -4.2
3.90: -3.2
4.20: -2.4
4.70: -1.5
5.20: -1.0
6.20: -0.4
7.20: -0.2
9.20: -0.1